**Calculated conformers (isolated molecules, atoms numbered as in the SMILES, hydrogens last, from a machine-learned potential, ±0.4 kJ/mol)**

ON[C@H]1CCCCCC[C@H]1C(F)F:

conformer: shape, ΔE (kJ/mol)
1: H14-O1-N2-C3 116°; O1-N2-C3-C4 151°; C9-C10-C11-F12 50°, 0.00
2: H14-O1-N2-C3 -126°; O1-N2-C3-C4 70°; C9-C10-C11-F12 73°, 1.27
3: H14-O1-N2-C3 117°; O1-N2-C3-C4 151°; C9-C10-C11-F12 48°, 2.59
4: H14-O1-N2-C3 -122°; O1-N2-C3-C4 173°; C9-C10-C11-F12 -175°, 3.38
5: H14-O1-N2-C3 126°; O1-N2-C3-C4 -79°; C9-C10-C11-F12 -65°, 5.45

ON[C@H]1CCCCCC[C@@H]1C(F)F:

1: H14-O1-N2-C3 -123°; O1-N2-C3-C4 67°; C9-C10-C11-F12 178°, 0.00
2: H14-O1-N2-C3 127°; O1-N2-C3-C4 -89°; C9-C10-C11-F12 -62°, 3.93
3: H14-O1-N2-C3 -123°; O1-N2-C3-C4 165°; C9-C10-C11-F12 -59°, 4.69
4: H14-O1-N2-C3 122°; O1-N2-C3-C4 61°; C9-C10-C11-F12 -56°, 6.93
5: H14-O1-N2-C3 126°; O1-N2-C3-C4 64°; C9-C10-C11-F12 176°, 7.83